Conformers (computed, gas phase, atoms numbered as in the SMILES, hydrogens last, ±0.004 eV):

**Cc1cc(NC(=O)Nc2ccc3nocc3c2)n[nH]1**

{"conformer": "1", "shape": "C3-C4-N5-C6 -180°; C4-N5-C6-O7 -180°; N5-C6-N8-C9 -180°; C6-N8-C9-C10 179°; hydrogen bond N8-H···N18 1.89 Å", "energy_above_the_lowest_ev": 0.000}
{"conformer": "2", "shape": "C3-C4-N5-C6 180°; C4-N5-C6-O7 -180°; N5-C6-N8-C9 180°; C6-N8-C9-C10 -1°; hydrogen bond N8-H···N18 1.88 Å", "energy_above_the_lowest_ev": 0.072}
{"conformer": "3", "shape": "C3-C4-N5-C6 -2°; C4-N5-C6-O7 0°; N5-C6-N8-C9 -180°; C6-N8-C9-C10 178°", "energy_above_the_lowest_ev": 0.182}
{"conformer": "4", "shape": "C3-C4-N5-C6 -7°; C4-N5-C6-O7 0°; N5-C6-N8-C9 -7°; C6-N8-C9-C10 141°", "energy_above_the_lowest_ev": 0.216}
{"conformer": "5", "shape": "C3-C4-N5-C6 -4°; C4-N5-C6-O7 0°; N5-C6-N8-C9 -175°; C6-N8-C9-C10 -43°", "energy_above_the_lowest_ev": 0.225}

**Cc1cc(N[C@@H](C)[C@@H]2CCNCN2)c2c(c1F)CCCC2**

{"conformer": "1", "shape": "C3-C4-N5-C6 -43°; C4-N5-C6-C7 140°; N5-C6-C8-C9 64°; C6 on C8 equatorial", "energy_above_the_lowest_ev": 0.000}
{"conformer": "2", "shape": "C3-C4-N5-C6 -13°; C4-N5-C6-C7 85°; N5-C6-C8-C9 171°; C6 on C8 axial; hydrogen bond N5-H···N13 2.12 Å", "energy_above_the_lowest_ev": 0.024}
{"conformer": "3", "shape": "C3-C4-N5-C6 38°; C4-N5-C6-C7 118°; N5-C6-C8-C9 174°; C6 on C8 equatorial", "energy_above_the_lowest_ev": 0.164}
{"conformer": "4", "shape": "C3-C4-N5-C6 25°; C4-N5-C6-C7 63°; N5-C6-C8-C9 65°", "energy_above_the_lowest_ev": 0.185}